A relaxed molecule: computed positions (Å); atoms in the order of the SMILES, hydrogens last

{"atoms": ["N", "C", "C", "O", "C", "C", "C", "C", "C", "F", "C", "C", "H", "H", "H", "H", "H", "H", "H", "H", "H", "H"],
 "positions": [[2.059, -0.498, -1.243], [1.492, -1.471, -0.335], [1.865, -1.27, 1.121], [2.562, -0.373, 1.525], [-0.039, -1.526, -0.474], [-0.703, -0.208, -0.181], [-0.904, 0.728, -1.197], [-1.487, 1.962, -0.933], [-1.868, 2.247, 0.365], [-2.439, 3.433, 0.629], [-1.688, 1.348, 1.4], [-1.102, 0.121, 1.114], [3.067, -0.497, -1.149], [1.765, 0.43, -0.961], [1.87, -2.463, -0.605], [1.456, -2.024, 1.821], [-0.428, -2.293, 0.198], [-0.263, -1.837, -1.493], [-0.6, 0.486, -2.206], [-1.651, 2.691, -1.712], [-2.004, 1.609, 2.399], [-0.963, -0.593, 1.917]]}

Bonds of each atom but hydrogen, with their lengths:
N1: C2 1.447, H13 1.012, H14 1.013
C2: N1 1.447, C3 1.516, C5 1.538, H15 1.095
C3: C2 1.516, O4 1.206, H16 1.107
O4: C3 1.206
C5: C2 1.538, C6 1.505, H17 1.091, H18 1.089
C6: C5 1.505, C7 1.396, C12 1.394
C7: C6 1.396, C8 1.390, H19 1.081
C8: C7 1.390, C9 1.382, H20 1.079
C9: C8 1.382, F10 1.343, C11 1.383
F10: C9 1.343
C11: C9 1.383, C12 1.390, H21 1.080
C12: C6 1.394, C11 1.390, H22 1.083

Double bond: C3=O4
Aromatic bonds: C6:C7, C6:C12, C7:C8, C8:C9, C9:C11, C11:C12

SMILES: N[C@@H](C=O)Cc1ccc(F)cc1